# Bond dissociation enthalpy by substituent (calculated, isolated molecules, 298.15 K, ±0.02 eV)

substituent: molecule | product | bond dissociation enthalpy (eV)
trifluoromethyl: CCc1ccc(C(F)(F)F)o1 | CCc1[c]cc(C(F)(F)F)o1 + [H] | 5.222
ethynyl: C#Cc1ccc(CC)o1 | C#Cc1c[c]c(CC)o1 + [H] | 5.202
acetyl: CCc1ccc(C(C)=O)o1 | CCc1[c]cc(C(C)=O)o1 + [H] | 5.200
isopropyl: CCc1ccc(C(C)C)o1 | CCc1[c]cc(C(C)C)o1 + [H] | 5.183
ethyl: CCc1ccc(CC)o1 | CCc1[c]cc(CC)o1 + [H] | 5.184

cyclopropyl: Nc1ccc(CNC(=O)CC2CC2)cc1 | Nc1ccc(CNC(=O)[CH]C2CC2)cc1 + [H] | 3.974
H: CC(=O)NCc1ccc(N)cc1 | [CH2]C(=O)NCc1ccc(N)cc1 + [H] | 4.272
dimethylamino: CN(C)CC(=O)NCc1ccc(N)cc1 | CN(C)[CH]C(=O)NCc1ccc(N)cc1 + [H] | 3.806
ethyl: CCCC(=O)NCc1ccc(N)cc1 | CC[CH]C(=O)NCc1ccc(N)cc1 + [H] | 4.106
tert-butyl: CC(C)(C)CC(=O)NCc1ccc(N)cc1 | CC(C)(C)[CH]C(=O)NCc1ccc(N)cc1 + [H] | 4.153

phenyl: C=CC(=O)Cc1ccccc1 | C=CC(=O)[CH]c1ccccc1 + [H] | 3.647
4-pyridyl: C=CC(=O)Cc1ccncc1 | C=CC(=O)[CH]c1ccncc1 + [H] | 3.716
2-thienyl: C=CC(=O)Cc1cccs1 | C=CC(=O)[CH]c1cccs1 + [H] | 3.415
propargyl: C#CCCC(=O)C=C | C#CC[CH]C(=O)C=C + [H] | 4.054
carbamoyl: C=CC(=O)CC(N)=O | C=CC(=O)[CH]C(N)=O + [H] | 3.959